Isomers of C8H14O2 (computed, isolated molecules, 298.15 K, from a machine-learned potential, ±1.9 kJ/mol)

{"isomer": "C=CC[C@@H](CC=O)CCO", "delta_h_relative_to_the_lowest_isomer_listed_kj_per_mol": 0}
{"isomer": "COCC(=O)/C=C/C(C)C", "delta_h_relative_to_the_lowest_isomer_listed_kj_per_mol": 8}
{"isomer": "C=C[C@@H](C)OC/C=C/OC", "delta_h_relative_to_the_lowest_isomer_listed_kj_per_mol": 96}